Computed bonds broken and formed (gas phase, 298.15 K, bond dissociation enthalpies in kJ/mol, ±2 kJ/mol):

O=C(O)CC1COCO1 + N -> NC(=O)CC1COCO1 + O: ΔH -4 kJ/mol
  broken: C-O in O=C(O)CC1COCO1 460, N-H in N 449
  formed: C-N in NC(=O)CC1COCO1 417, O-H in O 496

OB(O)C1COCO1 + ClCl -> OB(O)C1(Cl)COCO1 + Cl: ΔH -138 kJ/mol
  broken: C-H in OB(O)C1COCO1 353, Cl-Cl in ClCl 242
  formed: C-Cl in OB(O)C1(Cl)COCO1 302, H-Cl in Cl 431